Distorted molecules, computed positions (Å) and forces (eV/Å, ±0.009). Atoms in the order of the SMILES, hydrogens last

**CC(=O)Cc1cccc(Br)c1**

Energy above the relaxed shape: 6.07 eV

atom x y z Fx Fy Fz
C1 -1.93 -1.15 -1.60 3.68 -2.41 -3.48
C2 -1.63 0.30 -1.44 -7.18 0.65 1.45
O3 -2.75 1.00 -1.22 5.95 -1.93 -1.06
C4 -0.19 0.78 -1.38 -3.96 1.57 -7.74
C5 0.39 0.58 -0.19 2.78 -1.16 8.96
C6 -0.24 1.19 1.01 11.00 -7.22 1.64
C7 0.59 0.83 2.37 -11.19 7.72 -3.06
C8 1.56 0.06 2.25 6.73 -3.96 8.43
C9 2.12 -0.58 1.27 -3.25 1.64 -7.34
Br10 3.48 -1.63 1.31 3.61 -2.82 0.54
C11 1.53 -0.28 0.01 0.74 -1.53 -2.91
H12 -2.87 -1.63 -1.41 -0.68 0.79 0.02
H13 -1.52 -1.58 -2.79 -1.34 1.51 3.13
H14 -1.18 -1.74 -1.04 -0.15 0.27 0.16
H15 0.25 0.53 -2.38 0.26 -0.56 1.34
H16 -0.40 1.80 -1.55 0.17 1.57 0.07
H17 -0.99 1.74 0.90 -6.18 4.54 -0.34
H18 0.07 1.37 3.25 1.68 -1.45 -1.20
H19 2.14 -0.25 3.24 -1.39 0.99 -1.42
H20 1.99 -0.86 -1.00 -1.31 1.78 2.80

**Cc1cccc(/C=C/c2ccc(F)cc2)c1**

Energy above the relaxed shape: 2.95 eV

atom x y z Fx Fy Fz
C1 4.49 -1.82 0.96 2.21 -2.42 -0.62
C2 3.02 -1.87 1.09 1.48 -1.31 2.64
C3 2.48 -2.81 1.98 -5.25 0.26 -1.67
C4 0.96 -2.91 2.02 2.87 2.82 -0.20
C5 0.16 -1.89 1.42 8.05 -0.32 -1.22
C6 0.82 -0.87 0.60 1.49 -2.85 2.35
C7 0.09 0.08 -0.11 -1.13 1.90 -1.12
C8 -1.27 0.31 -0.09 4.05 -3.57 1.94
C9 -2.00 1.17 -0.78 -2.90 8.41 -4.38
C10 -3.43 1.39 -0.62 4.76 -4.35 1.27
C11 -4.15 2.21 -1.32 -3.71 5.31 -2.36
C12 -3.50 3.22 -2.11 -2.02 -1.77 0.85
F13 -4.26 4.13 -2.74 0.02 -0.03 0.05
C14 -2.15 3.22 -2.28 -1.73 0.32 0.28
C15 -1.42 2.32 -1.62 1.95 -4.67 2.28
C16 2.29 -0.89 0.54 -4.32 1.44 -2.19
H17 4.92 -0.87 0.75 0.02 0.86 0.10
H18 4.82 -2.45 0.07 -0.43 0.59 0.92
H19 5.05 -2.30 1.83 -0.85 0.71 -0.89
H20 3.00 -3.59 2.45 0.89 -0.51 0.47
H21 0.54 -3.54 2.77 -0.34 -0.65 0.09
H22 -0.79 -1.86 1.56 -5.69 0.00 0.74
H23 0.66 0.73 -0.73 0.55 0.43 -0.39
H24 -1.73 -0.40 0.50 -1.50 -0.95 1.08
H25 -3.82 0.61 -0.04 -1.26 -0.71 1.04
H26 -5.28 2.35 -1.15 1.86 -0.47 -0.41
H27 -1.79 3.98 -2.88 1.30 1.49 -1.24
H28 -0.33 2.32 -1.77 -0.65 0.10 0.12
H29 2.69 -0.19 -0.19 0.30 -0.07 0.47